Calculated isomers (isolated molecules, 298.15 K, ±0.012 eV)

C5H5N3O2:

isomer	ΔH relative to the lowest isomer listed (eV)
C=C/C(=N\O)c1cnno1	0.000
C=C/C(=N/O)c1cnno1	0.003

C6H12OS:

isomer	ΔH relative to the lowest isomer listed (eV)
CC(=O)CC(C)(C)S	0.000
CSC(C)(C)CC=O	0.425
CSCC(C)(C)C=O	0.440